# Bond dissociation enthalpies, calculated (isolated molecules, 298.15 K, from a machine-learned potential, ±0.02 eV)

## CCC(C)N=[N+]=[N-]

bond: radicals formed | bond dissociation enthalpy (eV)
C-H: [CH2]C(CC)N=[N+]=[N-] + [H] | 4.463
C-H: [CH2]CC(C)N=[N+]=[N-] + [H] | 4.412
C-H: C[CH]C(C)N=[N+]=[N-] + [H] | 4.315
C-C: [CH3] + [CH2]C(C)N=[N+]=[N-] | 3.950
C-H: CC[C](C)N=[N+]=[N-] + [H] | 3.925
C-C: CC[CH]N=[N+]=[N-] + [CH3] | 3.588
C-C: [CH2]C + C[CH]N=[N+]=[N-] | 3.504
C-N: C[CH]CC + [N]=[N+]=[N-] | 3.186

## CC(C)(CC#N)S(C)(=O)=O

C-C: [CH2]C(C)(C)S(C)(=O)=O + [C]#N | 5.171
C-H: [CH2]S(=O)(=O)C(C)(C)CC#N + [H] | 4.529
C-H: [CH2]C(C)(CC#N)S(C)(=O)=O + [H] | 4.397
C-H: CC(C)([CH]C#N)S(C)(=O)=O + [H] | 4.009
C-C: [CH3] + C[C](CC#N)S(C)(=O)=O | 3.874
C-C: C[C](C)S(C)(=O)=O + [CH2]C#N | 3.467
C-S: CC(C)(CC#N)[S](=O)=O + [CH3] | 3.086
C-S: C[C](C)CC#N + C[S](=O)=O | 3.023